## Calculated effects of one substituent (gas phase, 298.15 K, ±0.5 kcal/mol)

### Bond dissociation enthalpy

substituent,molecule,product,bond dissociation enthalpy (kcal/mol)
2-oxopropyl,CC(=O)Cc1cccnc1CO,CC(=O)Cc1[c]ccnc1CO + [H],112.0
H,OCc1ccccn1 (2-hydroxymethylpyridine),OCc1c[c]ccn1 + [H],112.3
hydroxymethyl,OCc1cccnc1CO,OCc1[c]ccnc1CO + [H],112.5
acetamido,CC(=O)Nc1cccnc1CO,CC(=O)Nc1[c]ccnc1CO + [H],112.9
formyl,O=Cc1cccnc1CO,O=Cc1[c]ccnc1CO + [H],112.9
hydroxy,OCc1ncccc1O,OCc1ncc[c]c1O + [H],113.4
chloro,OCc1ncccc1Cl,OCc1ncc[c]c1Cl + [H],114.2
nitro,O=[N+]([O-])c1cccnc1CO,O=[N+]([O-])c1[c]ccnc1CO + [H],115.2

### Proton affinity

substituent,molecule,product,proton affinity (kcal/mol)
H,O=CC[SiH3],[OH+]=CC[SiH3],193.4
hydroxy,O=C(O)C[SiH3],OC(=[OH+])C[SiH3],194.4
chloromethyl,O=C(C[SiH3])CCl,[OH+]=C(C[SiH3])CCl,199.1
methoxy,COC(=O)C[SiH3],COC(=[OH+])C[SiH3],199.9
hydroxymethyl,O=C(CO)C[SiH3],OCC(=[OH+])C[SiH3],202.7
vinyl,C=CC(=O)C[SiH3],C=CC(=[OH+])C[SiH3],203.8
phenoxy,O=C(C[SiH3])Oc1ccccc1,[OH+]=C(C[SiH3])Oc1ccccc1,204.0
amino,NC(=O)C[SiH3],NC(=[OH+])C[SiH3],210.7